## Computed conformers (isolated molecules, atoms numbered as in the SMILES, hydrogens last, from a machine-learned potential, ±0.1 kcal/mol)

### COC(=O)N(N)c1nnns1

conformer: shape, energy above the lowest (kcal/mol)
1: C1-O2-C3-O4 0°; O2-C3-N5-N6 -1°; C3-N5-N6-H15 122°; C3-N5-C7-N8 180°, 0.00
2: C1-O2-C3-O4 0°; O2-C3-N5-N6 0°; C3-N5-N6-H15 59°; C3-N5-C7-N8 -180°, 3.26
3: C1-O2-C3-O4 0°; O2-C3-N5-N6 -172°; C3-N5-N6-H15 -142°; C3-N5-C7-N8 175°, 3.90
4: C1-O2-C3-O4 0°; O2-C3-N5-N6 -180°; C3-N5-N6-H15 59°; C3-N5-C7-N8 -1°, 4.04

### COC(=O)N(N)c1nnon1

1: C1-O2-C3-O4 -2°; O2-C3-N5-N6 174°; C3-N5-N6-H15 64°; C3-N5-C7-N8 118°, 0.00
2: C1-O2-C3-O4 3°; O2-C3-N5-N6 -175°; C3-N5-N6-H15 -53°; C3-N5-C7-N8 56°, 0.22
3: C1-O2-C3-O4 0°; O2-C3-N5-N6 8°; C3-N5-N6-H15 53°; C3-N5-C7-N8 -114°, 1.63
4: C1-O2-C3-O4 0°; O2-C3-N5-N6 7°; C3-N5-N6-H15 -59°; C3-N5-C7-N8 62°, 1.84
5: C1-O2-C3-O4 0°; O2-C3-N5-N6 -1°; C3-N5-N6-H15 -123°; C3-N5-C7-N8 -180°, 2.58